Conformers (calculated, gas phase, atoms numbered as in the SMILES, hydrogens last, machine-learned potential, ±0.1 kcal/mol):

CP(C)/C=C/C(=O)OC[S@@](C)=O:

{"conformer": "1", "shape": "C1-P2-C4-C5 133°; C4-C5-C6-O7 1°; C5-C6-O8-C9 179°; C6-O8-C9-S10 105°; O8-C9-S10-C11 -53°", "energy_above_the_lowest_kcal_per_mol": 0.00}
{"conformer": "2", "shape": "C1-P2-C4-C5 134°; C4-C5-C6-O7 0°; C5-C6-O8-C9 -179°; C6-O8-C9-S10 88°; O8-C9-S10-C11 65°", "energy_above_the_lowest_kcal_per_mol": 0.03}
{"conformer": "3", "shape": "C1-P2-C4-C5 132°; C4-C5-C6-O7 0°; C5-C6-O8-C9 -180°; C6-O8-C9-S10 -73°; O8-C9-S10-C11 128°", "energy_above_the_lowest_kcal_per_mol": 0.17}
{"conformer": "4", "shape": "C1-P2-C4-C5 134°; C4-C5-C6-O7 1°; C5-C6-O8-C9 179°; C6-O8-C9-S10 -82°; O8-C9-S10-C11 164°", "energy_above_the_lowest_kcal_per_mol": 0.26}
{"conformer": "5", "shape": "C1-P2-C4-C5 131°; C4-C5-C6-O7 176°; C5-C6-O8-C9 177°; C6-O8-C9-S10 -85°; O8-C9-S10-C11 173°", "energy_above_the_lowest_kcal_per_mol": 0.51}

CP(C)/C=C\C(=O)OC[S@@](C)=O:

{"conformer": "1", "shape": "C1-P2-C4-C5 -177°; C4-C5-C6-O7 -178°; C5-C6-O8-C9 179°; C6-O8-C9-S10 -172°; O8-C9-S10-C11 -57°", "energy_above_the_lowest_kcal_per_mol": 0.00}
{"conformer": "2", "shape": "C1-P2-C4-C5 72°; C4-C5-C6-O7 -5°; C5-C6-O8-C9 -179°; C6-O8-C9-S10 88°; O8-C9-S10-C11 64°", "energy_above_the_lowest_kcal_per_mol": 0.06}
{"conformer": "3", "shape": "C1-P2-C4-C5 69°; C4-C5-C6-O7 0°; C5-C6-O8-C9 180°; C6-O8-C9-S10 -82°; O8-C9-S10-C11 170°", "energy_above_the_lowest_kcal_per_mol": 0.07}
{"conformer": "4", "shape": "C1-P2-C4-C5 -72°; C4-C5-C6-O7 5°; C5-C6-O8-C9 177°; C6-O8-C9-S10 -84°; O8-C9-S10-C11 169°", "energy_above_the_lowest_kcal_per_mol": 0.30}
{"conformer": "5", "shape": "C1-P2-C4-C5 -76°; C4-C5-C6-O7 -178°; C5-C6-O8-C9 180°; C6-O8-C9-S10 -86°; O8-C9-S10-C11 179°", "energy_above_the_lowest_kcal_per_mol": 0.37}

CP(C)/C=C\C(=O)OCc1ccc(F)cc1:

{"conformer": "1", "shape": "C1-P2-C4-C5 -170°; C4-C5-C6-O7 0°; C5-C6-O8-C9 -178°; C6-O8-C9-C10 83°; O8-C9-C10-C11 80°", "energy_above_the_lowest_kcal_per_mol": 0.00}
{"conformer": "2", "shape": "C1-P2-C4-C5 -74°; C4-C5-C6-O7 7°; C5-C6-O8-C9 177°; C6-O8-C9-C10 -85°; O8-C9-C10-C11 93°", "energy_above_the_lowest_kcal_per_mol": 0.08}
{"conformer": "3", "shape": "C1-P2-C4-C5 -174°; C4-C5-C6-O7 6°; C5-C6-O8-C9 177°; C6-O8-C9-C10 -83°; O8-C9-C10-C11 99°", "energy_above_the_lowest_kcal_per_mol": 0.11}
{"conformer": "4", "shape": "C1-P2-C4-C5 176°; C4-C5-C6-O7 -8°; C5-C6-O8-C9 -179°; C6-O8-C9-C10 175°; O8-C9-C10-C11 96°", "energy_above_the_lowest_kcal_per_mol": 0.93}
{"conformer": "5", "shape": "C1-P2-C4-C5 180°; C4-C5-C6-O7 -167°; C5-C6-O8-C9 -177°; C6-O8-C9-C10 -175°; O8-C9-C10-C11 -58°", "energy_above_the_lowest_kcal_per_mol": 1.06}

CP(C)/C=C/C(=O)OCc1ccc(N)cc1:

{"conformer": "1", "shape": "C1-P2-C4-C5 23°; C4-C5-C6-O7 -1°; C5-C6-O8-C9 -178°; C6-O8-C9-C10 87°; O8-C9-C10-C11 89°", "energy_above_the_lowest_kcal_per_mol": 0.00}
{"conformer": "2", "shape": "C1-P2-C4-C5 132°; C4-C5-C6-O7 0°; C5-C6-O8-C9 178°; C6-O8-C9-C10 -85°; O8-C9-C10-C11 96°", "energy_above_the_lowest_kcal_per_mol": 0.93}
{"conformer": "3", "shape": "C1-P2-C4-C5 133°; C4-C5-C6-O7 1°; C5-C6-O8-C9 -177°; C6-O8-C9-C10 87°; O8-C9-C10-C11 87°", "energy_above_the_lowest_kcal_per_mol": 0.99}
{"conformer": "4", "shape": "C1-P2-C4-C5 -177°; C4-C5-C6-O7 0°; C5-C6-O8-C9 180°; C6-O8-C9-C10 180°; O8-C9-C10-C11 -92°", "energy_above_the_lowest_kcal_per_mol": 2.37}

CP(C)/C=C/C(=O)OCc1ccncc1:

{"conformer": "1", "shape": "C1-P2-C4-C5 -125°; C4-C5-C6-O7 1°; C5-C6-O8-C9 178°; C6-O8-C9-C10 -88°; O8-C9-C10-C11 88°", "energy_above_the_lowest_kcal_per_mol": 0.00}
{"conformer": "2", "shape": "C1-P2-C4-C5 -23°; C4-C5-C6-O7 0°; C5-C6-O8-C9 -179°; C6-O8-C9-C10 -178°; O8-C9-C10-C11 49°", "energy_above_the_lowest_kcal_per_mol": 0.52}
{"conformer": "3", "shape": "C1-P2-C4-C5 128°; C4-C5-C6-O7 -1°; C5-C6-O8-C9 178°; C6-O8-C9-C10 -85°; O8-C9-C10-C11 -81°", "energy_above_the_lowest_kcal_per_mol": 1.07}
{"conformer": "4", "shape": "C1-P2-C4-C5 -127°; C4-C5-C6-O7 0°; C5-C6-O8-C9 -179°; C6-O8-C9-C10 87°; O8-C9-C10-C11 -89°", "energy_above_the_lowest_kcal_per_mol": 1.11}

CP(C)/C=C\C(=O)OCc1ccncc1:

{"conformer": "1", "shape": "C1-P2-C4-C5 -171°; C4-C5-C6-O7 1°; C5-C6-O8-C9 -179°; C6-O8-C9-C10 81°; O8-C9-C10-C11 75°", "energy_above_the_lowest_kcal_per_mol": 0.00}
{"conformer": "2", "shape": "C1-P2-C4-C5 73°; C4-C5-C6-O7 -4°; C5-C6-O8-C9 -180°; C6-O8-C9-C10 -85°; O8-C9-C10-C11 -84°", "energy_above_the_lowest_kcal_per_mol": 0.06}
{"conformer": "3", "shape": "C1-P2-C4-C5 170°; C4-C5-C6-O7 1°; C5-C6-O8-C9 179°; C6-O8-C9-C10 -75°; O8-C9-C10-C11 124°", "energy_above_the_lowest_kcal_per_mol": 0.08}
{"conformer": "4", "shape": "C1-P2-C4-C5 -175°; C4-C5-C6-O7 7°; C5-C6-O8-C9 178°; C6-O8-C9-C10 -86°; O8-C9-C10-C11 -88°", "energy_above_the_lowest_kcal_per_mol": 0.14}
{"conformer": "5", "shape": "C1-P2-C4-C5 71°; C4-C5-C6-O7 -2°; C5-C6-O8-C9 180°; C6-O8-C9-C10 -179°; O8-C9-C10-C11 -42°", "energy_above_the_lowest_kcal_per_mol": 0.60}